Distorted molecules, computed forces (eV/Å, ±0.009) and positions (Å). Atoms in the order of the SMILES, hydrogens last

O=C(CCCO)OP(=O)(O)O:

Energy above the relaxed shape: 3.910 eV

atom Fx Fy Fz x y z
O1 3.514 -0.165 -2.227 0.647 0.359 -1.893
C2 0.444 2.648 -0.745 -0.136 -0.218 -1.219
C3 6.953 4.773 8.435 -0.188 -1.557 -0.803
C4 2.154 -1.273 -2.027 -0.264 -1.689 0.799
C5 -0.341 -3.052 -4.044 1.016 -1.207 1.564
O6 4.896 4.370 0.901 1.153 0.109 1.346
O7 -5.836 2.360 3.091 -1.115 0.487 -0.816
P8 2.150 -2.152 5.857 -1.299 2.139 -0.673
O9 -0.281 -0.746 0.233 -2.574 2.695 -0.304
O10 -2.872 1.369 -2.579 -0.015 2.417 0.385
O11 1.419 2.953 -5.830 -0.783 2.608 -1.933
H12 4.218 -2.799 -1.663 0.682 -1.873 -1.115
H13 -10.085 -5.804 -5.012 -0.908 -1.927 -1.155
H14 -0.640 1.008 0.257 -0.277 -2.799 0.951
H15 -0.840 0.100 0.855 -1.134 -1.146 1.066
H16 -0.856 0.133 0.376 1.912 -1.747 1.145
H17 0.007 -0.120 3.065 0.834 -1.575 2.501
H18 -4.737 -1.371 -0.620 2.222 0.429 1.508
H19 0.565 -1.763 1.233 0.173 1.639 0.857
H20 0.167 -0.466 0.445 -0.031 2.249 -2.408

CC(=O)CCSSCO:

Energy above the relaxed shape: 1.019 eV

atom Fx Fy Fz x y z
C1 2.886 -0.518 0.689 -1.450 -1.840 0.082
C2 -0.862 0.593 -2.067 -1.057 -0.465 0.444
O3 0.325 0.230 0.528 -0.513 -0.174 1.476
C4 0.197 1.872 6.191 -1.494 0.585 -0.623
C5 2.120 1.288 -0.206 -0.622 1.785 -0.506
S6 -0.831 -0.376 0.041 0.980 1.772 -1.491
S7 0.674 0.061 0.706 1.605 -0.141 -1.293
C8 -5.264 0.223 0.902 2.635 -0.019 0.342
O9 -0.710 0.653 0.123 2.222 -0.997 1.272
H10 0.157 -0.785 0.262 -1.238 -2.440 0.941
H11 -3.516 0.117 -0.550 -2.411 -1.958 -0.198
H12 0.602 0.168 0.223 -0.936 -2.202 -0.809
H13 -0.390 -1.764 -4.107 -1.508 0.198 -1.530
H14 0.416 -0.431 -0.740 -2.491 0.905 -0.224
H15 -0.887 0.560 -0.621 -1.014 2.704 -0.873
H16 -0.445 -0.809 0.240 -0.279 2.083 0.488
H17 3.465 -0.668 -0.621 3.584 -0.144 0.047
H18 0.374 -0.252 -0.086 2.387 1.000 0.668
H19 1.689 -0.163 -0.906 1.307 -0.775 1.633

COC(=O)CC(=O)[C@@H](O)c1ccc(C)cc1:

Energy above the relaxed shape: 6.484 eV

atom Fx Fy Fz x y z
C1 1.811 5.407 1.227 1.033 1.809 3.358
O2 5.076 -9.064 16.831 1.591 1.376 2.137
C3 -7.295 11.741 -10.994 1.323 1.746 1.120
O4 0.987 -2.437 -1.933 0.619 2.831 1.075
C5 4.989 0.870 -4.513 2.004 1.102 0.083
C6 -6.162 1.206 2.406 1.689 1.411 -1.340
O7 2.884 0.327 -2.022 2.336 1.794 -2.227
C8 3.150 2.505 0.558 0.007 1.422 -1.621
O9 -3.424 -0.697 -1.067 -0.055 1.523 -2.971
C10 -3.063 -2.153 2.926 -0.431 0.144 -1.173
C11 -0.256 -1.273 1.411 -0.288 -0.998 -1.936
C12 0.185 -3.728 -0.952 -0.814 -2.219 -1.453
C13 2.130 5.879 -1.669 -1.596 -2.440 -0.270
C14 10.883 -5.758 -4.420 -2.101 -3.631 0.293
C15 1.833 -1.142 -1.426 -1.813 -1.197 0.423
C16 -0.713 1.844 -1.609 -1.179 -0.004 0.093
H17 -0.896 -2.707 -0.406 1.377 2.995 3.456
H18 -0.404 -0.728 0.135 -0.030 1.936 3.287
H19 -0.703 -0.838 -1.490 1.521 1.434 4.292
H20 -0.363 -2.842 0.687 2.048 0.083 0.124
H21 -1.254 -0.046 0.687 3.120 1.363 0.096
H22 0.889 -1.525 -0.384 -0.471 2.337 -1.109
H23 2.410 0.903 -0.603 0.727 1.802 -3.362
H24 -0.057 0.208 -0.509 0.326 -1.035 -2.810
H25 -0.727 2.450 1.490 -0.542 -3.211 -2.100
H26 -0.104 0.536 1.503 -2.160 -4.357 -0.599
H27 -2.913 1.699 -1.940 -1.172 -4.203 1.047
H28 -8.523 0.495 4.785 -2.917 -3.607 0.704
H29 -1.190 0.592 1.821 -2.368 -1.360 1.280
H30 0.820 -1.722 -0.535 -1.508 0.981 0.592